**Reaction energies (calculated, gas phase, 298.15 K, machine-learned potential, ±2 kJ/mol)**

| reaction | reaction enthalpy (kJ/mol) | Gibbs energy of reaction (kJ/mol) |
| --- | --- | --- |
| CCC=C(C)C + Cl (hydrogen chloride) → CCC(Cl)C(C)C | -62.6 | -14.4 |
| CCC(O)C(C)C + Cl (hydrogen chloride) → CCC(Cl)C(C)C + O (water) | -26.0 | -27.7 |